Computed geometry of N[C@H]1C[C@H](CO)CCC1=O, C7H13NO2 (isolated molecules, Å, at the energy minimum)

23
N[C@H]1C[C@H](CO)CCC1=O
C 0.56 -1.39 0.17
O -0.02 -1.63 2.49
C -0.05 0.61 1.65
H 1.43 1.18 -0.72
H 0.91 1.10 1.47
H -0.38 0.86 2.66
H -0.11 -1.20 -1.86
H -1.40 -1.38 -0.68
H 1.00 3.25 -1.67
O 0.24 2.77 -1.33
H 1.27 -3.17 0.82
C -0.45 -0.88 -0.87
C -1.06 1.07 0.59
H -2.04 0.64 0.83
H 1.53 -0.95 -0.05
H -0.23 -3.25 0.24
C -0.67 0.63 -0.82
C 0.15 -0.88 1.55
H -1.49 0.88 -1.49
N 0.68 -2.83 0.07
H -1.17 2.15 0.63
H 0.76 1.04 -2.35
C 0.55 1.38 -1.34

Rotational constants (GHz): 2.319, 0.924, 0.756